One bond to hydrogen stretched or pressed: calculated positions (Å) and forces (eV/Å, ±0.009); atoms in the order of the SMILES, hydrogens last

| molecule | bond | relaxed length (Å) | length (Å) | force on H, away from its neighbour (eV/Å) | energy above the relaxed shape (eV) |
| --- | --- | --- | --- | --- | --- |
| C(=C/C1CC1)/c1cccs1 | C9–H20 | 1.077 | 0.991 | 3.937 | 0.154 |
| C=C[C@H](C)C[C@@H](C=C)[N+](=O)[O-] | C4–H17 | 1.089 | 0.960 | 6.315 | 0.359 |
| COP(=O)(OC)O/C=C/Cc1ccccc1 | C14–H29 | 1.080 | 0.994 | 3.914 | 0.156 |
| CC(C)(C)[C@H](Nc1ccc(F)cc1)C(=O)O | C1–H18 | 1.089 | 1.198 | -2.629 | 0.158 |
| C=C(C)N[C@H](CC(C)=O)C(=O)O | N4–H18 | 1.009 | 1.311 | -5.462 | 1.125 |
| O=C(O)C(C(=O)O)[C@H]1CO1 | C9–H15 | 1.080 | 1.188 | -2.800 | 0.168 |
| C[C@@H]1CC[C@H](Br)CC1 | C2–H12 | 1.097 | 1.316 | -3.656 | 0.495 |

# C(=C/C1CC1)/c1cccs1

| atom | x (Å) | y (Å) | z (Å) | Fx (eV/Å) | Fy (eV/Å) | Fz (eV/Å) |
| --- | --- | --- | --- | --- | --- | --- |
| C1 | -0.822 | -1.002 | 0.257 | -0.010 | -0.038 | 0.011 |
| C2 | 0.407 | -1.377 | -0.134 | -0.007 | 0.002 | -0.006 |
| C3 | 1.569 | -0.538 | -0.457 | -0.003 | -0.030 | 0.005 |
| C4 | 2.413 | -0.921 | -1.652 | 0.012 | 0.001 | -0.028 |
| C5 | 2.943 | -1.139 | -0.271 | 0.005 | 0.017 | 0.003 |
| C6 | -1.386 | 0.322 | 0.462 | 0.019 | 0.024 | -0.011 |
| C7 | -2.622 | 0.559 | 1.015 | -0.046 | -0.014 | 0.027 |
| C8 | -2.959 | 1.934 | 1.093 | 0.064 | -0.041 | -0.041 |
| C9 | -1.975 | 2.735 | 0.587 | -0.091 | -3.830 | 0.277 |
| S10 | -0.644 | 1.820 | 0.021 | -0.013 | -0.046 | 0.013 |
| H11 | -1.531 | -1.795 | 0.466 | 0.012 | 0.015 | -0.002 |
| H12 | 0.580 | -2.445 | -0.225 | -0.003 | 0.006 | 0.001 |
| H13 | 1.493 | 0.518 | -0.255 | 0.001 | 0.024 | 0.003 |
| H14 | 2.097 | -1.786 | -2.216 | 0.001 | 0.003 | 0.007 |
| H15 | 2.833 | -0.120 | -2.241 | -0.006 | -0.002 | 0.006 |
| H16 | 2.987 | -2.152 | 0.100 | 0.003 | -0.006 | 0.002 |
| H17 | 3.726 | -0.487 | 0.084 | -0.004 | -0.007 | -0.001 |
| H18 | -3.263 | -0.241 | 1.355 | 0.008 | -0.006 | -0.005 |
| H19 | -3.884 | 2.311 | 1.499 | 0.000 | 0.001 | 0.003 |
| H20 | -1.963 | 3.724 | 0.520 | 0.058 | 3.928 | -0.266 |

# C=C[C@H](C)C[C@@H](C=C)[N+](=O)[O-]

| atom | x (Å) | y (Å) | z (Å) | Fx (eV/Å) | Fy (eV/Å) | Fz (eV/Å) |
| --- | --- | --- | --- | --- | --- | --- |
| C1 | -2.389 | -1.424 | 0.145 | 0.007 | 0.010 | -0.005 |
| C2 | -1.454 | -1.148 | -0.762 | -0.004 | -0.001 | -0.005 |
| C3 | -0.908 | 0.221 | -1.041 | 0.129 | 0.034 | 0.013 |
| C4 | -1.013 | 0.552 | -2.527 | 5.728 | 0.249 | 1.798 |
| C5 | 0.553 | 0.331 | -0.593 | -0.032 | -0.042 | 0.028 |
| C6 | 0.753 | 0.177 | 0.908 | -0.002 | 0.016 | 0.005 |
| C7 | 2.184 | 0.311 | 1.316 | 0.014 | -0.009 | 0.003 |
| C8 | 2.842 | -0.654 | 1.953 | -0.004 | 0.005 | 0.004 |
| N9 | -0.040 | 1.265 | 1.600 | -0.002 | -0.045 | 0.010 |
| O10 | 0.227 | 2.420 | 1.307 | 0.001 | 0.027 | -0.007 |
| O11 | -0.895 | 0.920 | 2.399 | 0.005 | 0.011 | -0.010 |
| H12 | -2.741 | -2.433 | 0.299 | -0.004 | -0.012 | 0.005 |
| H13 | -2.819 | -0.645 | 0.761 | -0.003 | 0.000 | -0.002 |
| H14 | -1.031 | -1.954 | -1.357 | 0.002 | -0.005 | 0.000 |
| H15 | -1.501 | 0.950 | -0.481 | -0.009 | 0.000 | 0.006 |
| H16 | -0.626 | 1.550 | -2.731 | 0.095 | -0.012 | 0.037 |
| H17 | -1.925 | 0.515 | -2.823 | -6.012 | -0.257 | -1.917 |
| H18 | -0.436 | -0.161 | -3.119 | 0.094 | 0.013 | 0.037 |
| H19 | 1.145 | -0.451 | -1.076 | -0.006 | 0.011 | 0.005 |
| H20 | 0.964 | 1.293 | -0.902 | 0.003 | 0.010 | -0.001 |
| H21 | 0.319 | -0.748 | 1.277 | 0.000 | -0.001 | -0.001 |
| H22 | 2.673 | 1.239 | 1.044 | 0.000 | 0.001 | -0.001 |
| H23 | 2.353 | -1.578 | 2.232 | 0.001 | 0.000 | -0.003 |
| H24 | 3.885 | -0.544 | 2.209 | -0.001 | -0.004 | 0.001 |

# COP(=O)(OC)O/C=C/Cc1ccccc1

| atom | x (Å) | y (Å) | z (Å) | Fx (eV/Å) | Fy (eV/Å) | Fz (eV/Å) |
| --- | --- | --- | --- | --- | --- | --- |
| C1 | -1.296 | 0.356 | 3.421 | -0.002 | 0.008 | -0.024 |
| O2 | -0.179 | 1.225 | 3.187 | -0.004 | -0.011 | -0.004 |
| P3 | -0.266 | 2.378 | 2.136 | -0.045 | -0.001 | 0.017 |
| O4 | 0.968 | 3.125 | 1.980 | 0.028 | 0.014 | -0.006 |
| O5 | -1.547 | 3.160 | 2.597 | 0.004 | -0.010 | -0.010 |
| C6 | -1.914 | 4.342 | 1.870 | 0.028 | 0.020 | 0.026 |
| O7 | -0.795 | 1.705 | 0.787 | 0.000 | 0.010 | 0.010 |
| C8 | 0.117 | 1.290 | -0.171 | 0.019 | -0.004 | -0.010 |
| C9 | -0.238 | 0.413 | -1.100 | -0.027 | -0.017 | -0.005 |
| C10 | 0.709 | -0.057 | -2.163 | 0.019 | 0.010 | 0.000 |
| C11 | 0.954 | -1.546 | -2.082 | -0.028 | 0.004 | -0.026 |
| C12 | 1.600 | -2.088 | -0.971 | 0.032 | -0.022 | 0.039 |
| C13 | 1.827 | -3.455 | -0.880 | -0.050 | 0.076 | -0.049 |
| C14 | 1.400 | -4.304 | -1.898 | -0.587 | 3.720 | -0.218 |
| C15 | 0.750 | -3.774 | -3.005 | -0.012 | 0.088 | -0.010 |
| C16 | 0.531 | -2.402 | -3.095 | 0.000 | -0.007 | -0.019 |
| H17 | -0.957 | -0.387 | 4.134 | -0.001 | -0.006 | 0.005 |
| H18 | -2.128 | 0.922 | 3.833 | 0.007 | -0.006 | -0.001 |
| H19 | -1.595 | -0.127 | 2.492 | 0.004 | 0.007 | 0.019 |
| H20 | -2.721 | 4.805 | 2.425 | -0.005 | -0.002 | 0.001 |
| H21 | -1.065 | 5.018 | 1.807 | -0.014 | -0.009 | -0.003 |
| H22 | -2.254 | 4.071 | 0.873 | -0.005 | -0.006 | -0.019 |
| H23 | 1.092 | 1.753 | -0.099 | -0.005 | 0.000 | 0.001 |
| H24 | -1.239 | -0.002 | -1.085 | 0.016 | 0.010 | 0.002 |
| H25 | 0.309 | 0.183 | -3.150 | -0.002 | -0.009 | 0.007 |
| H26 | 1.655 | 0.478 | -2.063 | -0.009 | 0.000 | -0.004 |
| H27 | 1.924 | -1.433 | -0.173 | 0.001 | 0.010 | 0.002 |
| H28 | 2.335 | -3.859 | -0.016 | 0.006 | -0.012 | 0.008 |
| H29 | 1.559 | -5.283 | -1.833 | 0.629 | -3.855 | 0.257 |
| H30 | 0.416 | -4.425 | -3.801 | 0.002 | 0.000 | 0.007 |
| H31 | 0.029 | -1.992 | -3.963 | 0.002 | 0.000 | 0.007 |

# CC(C)(C)[C@H](Nc1ccc(F)cc1)C(=O)O

| atom | x (Å) | y (Å) | z (Å) | Fx (eV/Å) | Fy (eV/Å) | Fz (eV/Å) |
| --- | --- | --- | --- | --- | --- | --- |
| C1 | -0.025 | 3.051 | -1.042 | 0.890 | 2.073 | 0.488 |
| C2 | 0.599 | 2.008 | -0.116 | 0.075 | 0.143 | 0.036 |
| C3 | 2.091 | 1.891 | -0.424 | 0.002 | -0.041 | -0.007 |
| C4 | 0.409 | 2.446 | 1.334 | -0.021 | -0.015 | 0.030 |
| C5 | -0.124 | 0.650 | -0.297 | -0.030 | -0.016 | -0.023 |
| N6 | 0.540 | -0.398 | 0.454 | 0.016 | 0.012 | -0.007 |
| C7 | -0.129 | -1.627 | 0.620 | 0.000 | 0.001 | 0.010 |
| C8 | 0.606 | -2.813 | 0.563 | -0.008 | -0.039 | 0.002 |
| C9 | 0.007 | -4.043 | 0.801 | 0.002 | 0.037 | -0.011 |
| C10 | -1.346 | -4.079 | 1.083 | 0.020 | -0.018 | 0.009 |
| F11 | -1.936 | -5.267 | 1.309 | -0.013 | -0.005 | -0.003 |
| C12 | -2.106 | -2.928 | 1.138 | 0.001 | 0.009 | -0.002 |
| C13 | -1.493 | -1.699 | 0.909 | -0.013 | 0.017 | 0.005 |
| C14 | -0.223 | 0.257 | -1.764 | 0.021 | 0.004 | 0.002 |
| O15 | 0.656 | -0.282 | -2.385 | -0.011 | -0.004 | 0.006 |
| O16 | -1.414 | 0.573 | -2.307 | -0.004 | -0.005 | -0.029 |
| H17 | -1.107 | 3.104 | -0.910 | 0.034 | 0.088 | 0.029 |
| H18 | 0.434 | 4.130 | -0.797 | -1.011 | -2.363 | -0.553 |
| H19 | 0.177 | 2.833 | -2.091 | 0.043 | 0.092 | 0.013 |
| H20 | 2.267 | 1.495 | -1.424 | 0.000 | 0.009 | 0.010 |
| H21 | 2.550 | 2.878 | -0.362 | -0.003 | 0.014 | -0.003 |
| H22 | 2.598 | 1.252 | 0.300 | -0.005 | 0.002 | -0.004 |
| H23 | 0.774 | 1.683 | 2.019 | 0.004 | -0.008 | 0.005 |
| H24 | 0.955 | 3.371 | 1.519 | 0.002 | 0.007 | -0.012 |
| H25 | -0.645 | 2.628 | 1.551 | 0.012 | -0.002 | -0.010 |
| H26 | -1.137 | 0.777 | 0.080 | -0.003 | -0.001 | -0.002 |
| H27 | 1.458 | -0.561 | 0.063 | -0.010 | 0.005 | 0.006 |
| H28 | 1.662 | -2.773 | 0.330 | 0.005 | 0.005 | -0.004 |
| H29 | 0.573 | -4.961 | 0.757 | -0.004 | -0.001 | 0.002 |
| H30 | -3.159 | -2.991 | 1.365 | 0.000 | 0.003 | -0.002 |
| H31 | -2.091 | -0.802 | 0.975 | 0.009 | -0.013 | -0.004 |
| H32 | -1.377 | 0.292 | -3.231 | -0.002 | 0.008 | 0.025 |

# C=C(C)N[C@H](CC(C)=O)C(=O)O

| atom | x (Å) | y (Å) | z (Å) | Fx (eV/Å) | Fy (eV/Å) | Fz (eV/Å) |
| --- | --- | --- | --- | --- | --- | --- |
| C1 | 0.242 | -2.256 | 0.124 | -0.094 | -0.044 | 0.016 |
| C2 | 1.385 | -1.549 | 0.116 | 0.257 | 0.233 | 0.181 |
| C3 | 2.724 | -2.195 | -0.069 | -0.038 | -0.083 | -0.061 |
| N4 | 1.452 | -0.173 | 0.236 | 4.310 | 1.733 | 1.278 |
| C5 | 0.302 | 0.585 | 0.630 | 0.286 | -0.039 | 0.134 |
| C6 | -0.575 | 0.887 | -0.600 | 0.050 | 0.008 | -0.049 |
| C7 | -2.031 | 1.145 | -0.309 | 0.020 | -0.023 | 0.010 |
| C8 | -3.003 | 0.878 | -1.418 | 0.016 | 0.006 | 0.009 |
| O9 | -2.405 | 1.545 | 0.781 | -0.002 | 0.023 | 0.009 |
| C10 | 0.785 | 1.854 | 1.330 | -0.088 | 0.031 | 0.003 |
| O11 | 1.952 | 2.110 | 1.465 | 0.068 | 0.091 | 0.068 |
| O12 | -0.170 | 2.659 | 1.785 | 0.104 | -0.025 | -0.017 |
| H13 | -0.729 | -1.805 | 0.263 | -0.005 | 0.002 | 0.008 |
| H14 | 0.277 | -3.325 | -0.008 | 0.002 | -0.006 | -0.023 |
| H15 | 3.215 | -1.807 | -0.961 | -0.012 | 0.013 | 0.000 |
| H16 | 3.370 | -1.985 | 0.783 | 0.003 | 0.018 | 0.036 |
| H17 | 2.619 | -3.272 | -0.166 | 0.011 | 0.009 | -0.009 |
| H18 | 2.576 | 0.336 | 0.679 | -4.865 | -1.928 | -1.604 |
| H19 | -0.303 | 0.028 | 1.360 | 0.004 | 0.003 | 0.021 |
| H20 | -0.185 | 1.755 | -1.141 | -0.004 | -0.001 | -0.003 |
| H21 | -0.496 | 0.043 | -1.286 | -0.001 | 0.006 | 0.009 |
| H22 | -3.077 | -0.201 | -1.565 | 0.001 | -0.010 | -0.004 |
| H23 | -3.979 | 1.281 | -1.170 | -0.009 | 0.001 | 0.002 |
| H24 | -2.636 | 1.303 | -2.352 | -0.005 | 0.001 | -0.003 |
| H25 | -1.050 | 2.275 | 1.591 | -0.009 | -0.021 | -0.009 |

# O=C(O)C(C(=O)O)[C@H]1CO1

| atom | x (Å) | y (Å) | z (Å) | Fx (eV/Å) | Fy (eV/Å) | Fz (eV/Å) |
| --- | --- | --- | --- | --- | --- | --- |
| O1 | -1.669 | -0.517 | 1.779 | 0.000 | -0.001 | 0.007 |
| C2 | -0.662 | -0.740 | 1.145 | -0.011 | 0.004 | -0.020 |
| O3 | 0.341 | -1.406 | 1.682 | -0.007 | -0.009 | 0.014 |
| C4 | -0.528 | -0.346 | -0.328 | 0.018 | 0.003 | 0.002 |
| C5 | -1.433 | 0.814 | -0.789 | -0.022 | -0.014 | 0.018 |
| O6 | -1.143 | 1.437 | -1.774 | -0.001 | 0.007 | -0.007 |
| O7 | -2.533 | 1.042 | -0.091 | 0.014 | 0.019 | -0.046 |
| C8 | 0.871 | -0.054 | -0.832 | 0.020 | 0.036 | 0.005 |
| C9 | 1.875 | 0.621 | -0.021 | 1.920 | 1.262 | -1.272 |
| O10 | 1.953 | -0.808 | -0.251 | 0.022 | 0.097 | 0.026 |
| H11 | 1.092 | -1.430 | 1.046 | 0.008 | 0.003 | -0.004 |
| H12 | -0.897 | -1.225 | -0.871 | -0.001 | 0.009 | 0.006 |
| H13 | -2.507 | 0.485 | 0.717 | 0.001 | -0.018 | 0.031 |
| H14 | 0.936 | 0.044 | -1.904 | -0.003 | 0.004 | -0.028 |
| H15 | 2.734 | 1.244 | -0.556 | -2.027 | -1.447 | 1.279 |
| H16 | 1.645 | 0.894 | 1.001 | 0.071 | 0.047 | -0.012 |

# C[C@@H]1CC[C@H](Br)CC1

| atom | x (Å) | y (Å) | z (Å) | Fx (eV/Å) | Fy (eV/Å) | Fz (eV/Å) |
| --- | --- | --- | --- | --- | --- | --- |
| C1 | -0.631 | -2.357 | -0.058 | 0.001 | 0.020 | -0.204 |
| C2 | -0.250 | -0.928 | -0.409 | 0.075 | 0.256 | -2.960 |
| C3 | 1.140 | -0.580 | 0.121 | 0.011 | 0.011 | -0.297 |
| C4 | 1.532 | 0.854 | -0.217 | 0.011 | -0.009 | 0.008 |
| C5 | 0.500 | 1.863 | 0.253 | -0.008 | -0.002 | 0.009 |
| Br6 | 0.537 | 1.992 | 2.219 | 0.002 | -0.003 | -0.001 |
| C7 | -0.901 | 1.505 | -0.212 | 0.005 | 0.031 | -0.011 |
| C8 | -1.277 | 0.067 | 0.125 | 0.014 | 0.011 | -0.290 |
| H9 | -1.614 | -2.611 | -0.453 | -0.007 | -0.003 | -0.004 |
| H10 | 0.090 | -3.069 | -0.458 | 0.001 | 0.003 | 0.004 |
| H11 | -0.664 | -2.486 | 1.026 | 0.020 | 0.055 | 0.003 |
| H12 | -0.220 | -0.813 | -1.720 | -0.078 | -0.300 | 3.643 |
| H13 | 1.152 | -0.716 | 1.205 | -0.062 | -0.007 | 0.010 |
| H14 | 1.880 | -1.267 | -0.295 | -0.020 | 0.011 | 0.017 |
| H15 | 2.510 | 1.100 | 0.192 | 0.006 | 0.002 | 0.017 |
| H16 | 1.599 | 0.959 | -1.305 | -0.006 | -0.011 | 0.002 |
| H17 | 0.769 | 2.869 | -0.058 | -0.006 | 0.000 | -0.004 |
| H18 | -1.624 | 2.208 | 0.202 | 0.002 | -0.006 | 0.010 |
| H19 | -0.910 | 1.633 | -1.300 | -0.007 | -0.021 | 0.022 |
| H20 | -1.350 | -0.045 | 1.210 | 0.041 | -0.037 | 0.006 |
| H21 | -2.262 | -0.158 | -0.288 | 0.007 | -0.003 | 0.018 |